## Heats of reaction (computed, isolated molecules, 298.15 K, ±3 to 6 kJ/mol)

reaction: type, ΔH (kJ/mol), ΔG (kJ/mol), log10 K
CC(=O)c1cc2cccc(C=O)c2[nH]1 + methanol (CO) = COC(O)c1cccc2cc(C(C)=O)[nH]c12: addition of methanol to the carbonyl group, -26, 27, -4.7
CC(=O)c1cc2cccc(C=O)c2[nH]1 + water (O) = CC(=O)c1cc2cccc(C(O)O)c2[nH]1: hydration of the carbonyl group, -5, 42, -7.3
CC(CCCl)c1ccccc1 = C=CC(C)c1ccccc1 + hydrogen chloride (Cl): loss of hydrogen chloride, 68, 22, -3.9
CC(CCCl)c1ccccc1 + nitric acid (O[N+](=O)[O-]) = CC(CCCl)c1cccc([N+](=O)[O-])c1 + water (O): nitration of the aromatic ring with nitric acid, -130, -123, 21.5
CN(C)C1CC(Cc2ccccc2)C(=O)O1 + methane (C) = CC1CC(N(C)C)OC1=O + toluene (Cc1ccccc1): exchange of groups with methane, 19, 3, -0.6
CN(C)C1CC(Cc2ccccc2)C(=O)O1 + chlorine (ClCl) = CN(C)C1CC(C(Cl)c2ccccc2)C(=O)O1 + hydrogen chloride (Cl): chlorination of a saturated carbon, -109, -107, 18.8
COc1ccc(C(=O)CC(=O)O)cc1 + chlorine (ClCl) = COc1ccc(C(=O)CC(=O)O)cc1Cl + hydrogen chloride (Cl): chlorination of the aromatic ring, -111, -109, 19.1
COc1ccc(C(=O)CC(=O)O)cc1 + methane (C) = COc1ccc(C)cc1 + O=CCC(=O)O: exchange of groups with methane, 55, 37, -6.5
NC1CCNc2ccccc2O1 + chlorine (ClCl) = NC1CCNc2c(Cl)cccc2O1 + hydrogen chloride (Cl): chlorination of the aromatic ring, -128, -126, 22.0
NC1CCNc2ccccc2O1 + nitric acid (O[N+](=O)[O-]) = NC1CCNc2ccc([N+](=O)[O-])cc2O1 + water (O): nitration of the aromatic ring with nitric acid, -135, -130, 22.8
CCC(Oc1nnn[nH]1)c1c(NCC(=O)O)nc2ncoc2c1Cl + nitric acid (O[N+](=O)[O-]) = CCC(Oc1nnn[nH]1)c1c(NCC(=O)O)nc2nc([N+](=O)[O-])oc2c1Cl + water (O): nitration of the aromatic ring with nitric acid, -55, -51, 8.9
CCC(Oc1nnn[nH]1)c1c(NCC(=O)O)nc2ncoc2c1Cl + chlorine (ClCl) = CCC(Oc1nnn[nH]1)c1c(NCC(=O)O)nc2nc(Cl)oc2c1Cl + hydrogen chloride (Cl): chlorination of the aromatic ring, -79, -77, 13.6
CN(C)C1CCC(=O)C(CN)C1 + methylamine (CN) = CN=C1CCC(N(C)C)CC1CN + water (O): imine formation with methylamine, -2, 5, -0.9
CN(C)C1CCC(=O)C(CN)C1 + hydroxylamine (NO) = CN(C)C1CCC(=NO)C(CN)C1 + water (O): oxime formation, -44, -35, 6.2